**Bond dissociation enthalpies of CCS(=O)(=O)NCS, computed (isolated molecules, 298.15 K, ±0.5 kcal/mol)**

| bond | radicals formed | bond dissociation enthalpy (kcal/mol) |
| --- | --- | --- |
| C-H | [CH2]CS(=O)(=O)NCS + hydrogen atom ([H]) | 102.2 |
| C-H | C[CH]S(=O)(=O)NCS + hydrogen atom ([H]) | 100.0 |
| N-H | CCS(=O)(=O)[N]CS + hydrogen atom ([H]) | 99.9 |
| C-H | CCS(=O)(=O)N[CH]S + hydrogen atom ([H]) | 93.8 |
| C-C | methyl radical ([CH3]) + [CH2]S(=O)(=O)NCS | 93.2 |
| S-H | CCS(=O)(=O)NC[S] + hydrogen atom ([H]) | 88.8 |
| C-N | CCS([NH])(=O)=O + [CH2]S | 82.4 |
| C-S | ethyl radical ([CH2]C) + O=[S](=O)NCS | 76.2 |
| N-S | CC[S](=O)=O + [NH]CS | 74.3 |
| C-S | [CH2]NS(=O)(=O)CC + sulfanyl radical ([SH]) | 70.4 |